Geometry, computed (gas phase, Å, at the energy minimum):

CC(=O)CO[C@]1(C=O)C[C@H](CO)CN(C(C)=O)C1, C12H19NO5

Rotational constants (GHz): 0.606, 0.297, 0.242

37
C12H19NO5
C -3.1108 1.4605 3.4504
C -2.4255 0.4226 2.5994
O -3.0243 -0.3027 1.8432
C -0.9176 0.3357 2.7894
O -0.3246 -0.7336 2.0991
C 0.2868 -0.4147 0.8489
C 1.5458 0.3779 1.1945
O 1.7771 1.4938 0.7948
C -0.6335 0.3196 -0.1165
C -0.0524 0.3967 -1.5288
C -1.0476 1.0228 -2.4924
O -1.4313 2.3332 -2.1135
C 0.3528 -0.9959 -2.0052
N 1.2586 -1.6105 -1.0485
C 2.6243 -1.5493 -1.1514
C 3.2026 -1.2465 -2.5127
O 3.3471 -1.7523 -0.1880
C 0.6808 -1.7720 0.2714
H -2.5790 2.4110 3.4140
H -4.1336 1.5902 3.1126
H -3.1146 1.1274 4.4890
H -0.7263 0.1883 3.8552
H -0.4794 1.3037 2.5221
H 2.2225 -0.1393 1.8941
H -1.5793 -0.2265 -0.1416
H -0.8426 1.3288 0.2369
H 0.8487 1.0185 -1.5086
H -0.6345 1.0185 -3.5070
H -1.9691 0.4395 -2.5064
H -0.6467 2.8855 -2.1132
H -0.5345 -1.6312 -2.0876
H 0.8191 -0.9548 -2.9855
H 2.7808 -1.8869 -3.2850
H 3.0138 -0.2087 -2.7881
H 4.2736 -1.4032 -2.4516
H 1.3979 -2.2704 0.9164
H -0.2253 -2.3760 0.2002

CC(=O)CO[C@]1(C=O)C[C@@H](CO)CN(C(C)=O)C1, C12H19NO5

Rotational constants (GHz): 0.481, 0.389, 0.292

37
C12H19NO5
C -3.9642 0.7262 0.2989
C -2.6910 -0.0708 0.3282
O -2.1380 -0.3982 1.3513
C -2.1278 -0.4298 -1.0397
O -0.9182 -1.1336 -0.9156
C 0.2407 -0.6458 -1.5663
C 0.1773 -0.9845 -3.0468
O 0.9624 -0.5690 -3.8623
C 1.3931 -1.4234 -0.9247
C 1.5483 -1.0350 0.5431
C 2.7229 -1.7673 1.1542
O 2.8086 -1.3977 2.5237
C 1.7346 0.4747 0.6738
N 0.6622 1.1882 0.0044
C -0.2897 1.9426 0.6204
C -0.1497 2.1673 2.1035
O -1.2324 2.4182 -0.0057
C 0.5025 0.8562 -1.3917
H -4.6386 0.3757 -0.4818
H -3.6932 1.7597 0.0796
H -4.4511 0.6786 1.2680
H -2.8653 -1.0594 -1.5482
H -2.0350 0.4964 -1.6101
H -0.6426 -1.6723 -3.3261
H 1.1926 -2.4927 -1.0169
H 2.3075 -1.1995 -1.4811
H 0.6381 -1.3138 1.0779
H 2.5751 -2.8459 1.0497
H 3.6442 -1.4965 0.6248
H 3.5285 -1.8840 2.9271
H 2.6851 0.7625 0.2079
H 1.7798 0.7544 1.7189
H -0.2898 1.2267 2.6357
H 0.8253 2.5750 2.3647
H -0.9260 2.8634 2.4007
H 1.4185 1.0835 -1.9411
H -0.2946 1.4699 -1.7983

O/N=C/C1(/C=N/c2ccccc2)CCCC1, C13H16N2O

Rotational constants (GHz): 0.776, 0.307, 0.255

32
C13H16N2O
O -0.6176 -1.1991 4.4018
N -0.4017 -0.8989 3.0487
C -0.9434 0.2109 2.7428
C -0.8668 0.7441 1.3478
C 0.1041 -0.0560 0.5244
N -0.1967 -0.5069 -0.6249
C 0.8159 -1.1555 -1.3673
C 0.4811 -2.3267 -2.0467
C 1.4389 -2.9944 -2.7972
C 2.7309 -2.4852 -2.9014
C 3.0580 -1.3028 -2.2480
C 2.1064 -0.6376 -1.4821
C -0.4071 2.2194 1.3369
C -0.8400 2.7204 -0.0413
C -2.1551 1.9712 -0.3467
C -2.2557 0.8417 0.6971
H -0.1869 -2.0515 4.4957
H -1.4885 0.7852 3.4913
H 1.0980 -0.1969 0.9600
H -0.5293 -2.7019 -1.9675
H 1.1753 -3.9093 -3.3091
H 3.4715 -2.9989 -3.4971
H 4.0535 -0.8914 -2.3393
H 2.3530 0.2958 -0.9939
H -0.9423 2.7521 2.1269
H 0.6613 2.3277 1.5277
H -0.0838 2.4552 -0.7798
H -0.9536 3.8024 -0.0653
H -3.0151 2.6356 -0.2764
H -2.1359 1.5601 -1.3530
H -2.9786 1.1015 1.4727
H -2.5496 -0.1103 0.2630